Bond strengths, computed (isolated molecules, 298.15 K, from a machine-learned potential, ±1.9 kJ/mol)

C=CNNC1CC1

bond: radicals formed | bond dissociation enthalpy (kJ/mol)
C-H: [CH]=CNNC1CC1 + hydrogen atom ([H]) | 477
C-H: C=CNNC1[CH]C1 + hydrogen atom ([H]) | 457
C-H: C=[C]NNC1CC1 + hydrogen atom ([H]) | 445
C-H: C=CNN[C]1CC1 + hydrogen atom ([H]) | 418
C-N: vinyl radical ([CH]=C) + [NH]NC1CC1 | 337
N-H: C=CN[N]C1CC1 + hydrogen atom ([H]) | 320
N-H: C=C[N]NC1CC1 + hydrogen atom ([H]) | 306
C-N: C=CN[NH] + [CH]1CC1 | 304
N-N: C=C[NH] + [NH]C1CC1 | 190

COC(=O)C=CCCl

C-H: COC(=O)[C]=CCCl + hydrogen atom ([H]) | 473
C-H: COC(=O)C=[C]CCl + hydrogen atom ([H]) | 460
C-C: CO[C]=O + [CH]=CCCl | 444
C-C: [CH]=CC(=O)OC + [CH2]Cl | 421
C-O: methoxy radical (C[O]) + O=[C]C=CCCl | 420
C-H: [CH2]OC(=O)C=CCCl + hydrogen atom ([H]) | 415
C-O: methyl radical ([CH3]) + [O]C(=O)C=CCCl | 369
C-H: COC(=O)C=C[CH]Cl + hydrogen atom ([H]) | 342
C-Cl: [CH2]C=CC(=O)OC + chlorine atom ([Cl]) | 280

Nc1cnc(O)cn1

C-O: Nc1cn[c]cn1 + hydroxyl radical ([OH]) | 474
C-H: Nc1cnc(O)[c]n1 + hydrogen atom ([H]) | 454
C-H: Nc1[c]nc(O)cn1 + hydrogen atom ([H]) | 450
C-N: amino radical ([NH2]) + Oc1cn[c]cn1 | 437
N-H: [NH]c1cnc(O)cn1 + hydrogen atom ([H]) | 382
O-H: Nc1cnc([O])cn1 + hydrogen atom ([H]) | 363